## Calculated electron affinities of radicals (gas phase, 298.15 K, ±2 kJ/mol)

radical: anion | electron affinity (kJ/mol)
[CH2]C(=O)NC(C)(N)C#N: [CH2-]C(=O)NC(C)(N)C#N | 202.6
CC(=O)NC(C)([NH])C#N: CC(=O)NC(C)([NH-])C#N | 221.2
CC(=O)[N]C(C)(N)C#N: CC(=O)[N-]C(C)(N)C#N | 329.4